Computed effects of one substituent (gas phase, 298.15 K, machine-learned potential, ±0.5 kcal/mol)

Bond dissociation enthalpy:

substituent	molecule	product	bond dissociation enthalpy (kcal/mol)
aminomethyl	C=CCCC(C)CN	C=C[CH]CC(C)CN + [H]	84.6
sulfooxy	C=CCCC(C)OS(=O)(=O)O	C=C[CH]CC(C)OS(=O)(=O)O + [H]	84.8
ethyl	C=CCCC(C)CC	C=C[CH]CC(C)CC + [H]	85.0
benzyl	C=CCCC(C)Cc1ccccc1	C=C[CH]CC(C)Cc1ccccc1 + [H]	85.1
mercapto	C=CCCC(C)S	C=C[CH]CC(C)S + [H]	85.1
hydroxymethyl	C=CCCC(C)CO	C=C[CH]CC(C)CO + [H]	85.2
methylthio	C=CCCC(C)SC	C=C[CH]CC(C)SC + [H]	85.3
cyclopropyl	C=CCCC(C)C1CC1	C=C[CH]CC(C)C1CC1 + [H]	85.8
azidocarbonyl	C=CCCC(C)C(=O)N=[N+]=[N-]	C=C[CH]CC(C)C(=O)N=[N+]=[N-] + [H]	85.8
phenyl	C=CCCC(C)c1ccccc1	C=C[CH]CC(C)c1ccccc1 + [H]	85.9
nitrosooxy	C=CCCC(C)ON=O	C=C[CH]CC(C)ON=O + [H]	86.0
nitro	C=CCCC(C)[N+](=O)[O-]	C=C[CH]CC(C)[N+](=O)[O-] + [H]	86.4

Deprotonation enthalpy:

substituent	molecule	product	deprotonation enthalpy (kcal/mol)
carboxy	O=C(O)CNC(=O)OCS	O=C(O)C[N-]C(=O)OCS	335.2
cyano	N#CCNC(=O)OCS	N#CC[N-]C(=O)OCS	339.1
chloro	O=C(NCCl)OCS	O=C([N-]CCl)OCS	342.4
carbamoyl	NC(=O)CNC(=O)OCS	NC(=O)C[N-]C(=O)OCS	342.8
acetamido	CC(=O)NCNC(=O)OCS	CC(=O)NC[N-]C(=O)OCS	345.9
fluoro	O=C(NCF)OCS	O=C([N-]CF)OCS	347.3
hydroxy	O=C(NCO)OCS	O=C([N-]CO)OCS	348.0
acetyl	CC(=O)CNC(=O)OCS	CC(=O)C[N-]C(=O)OCS	350.1
methoxy	COCNC(=O)OCS	COC[N-]C(=O)OCS	350.8
dimethylamino	CN(C)CNC(=O)OCS	CN(C)C[N-]C(=O)OCS	351.9
vinyl	C=CCNC(=O)OCS	C=CC[N-]C(=O)OCS	352.5
ethyl	CCCNC(=O)OCS	CCC[N-]C(=O)OCS	354.3

Proton affinity:

substituent	molecule	product	proton affinity (kcal/mol)
cyano	N#Cc1ccc(C=O)nn1	N#Cc1ccc(C=O)[nH+]n1	200.6
trifluoromethyl	O=Cc1ccc(C(F)(F)F)nn1	O=Cc1ccc(C(F)(F)F)n[nH+]1	203.7
methylsulfonyl	CS(=O)(=O)c1ccc(C=O)nn1	CS(=O)(=O)c1ccc(C=O)[nH+]n1	204.6
carbamoyl	NC(=O)c1ccc(C=O)nn1	NC(=O)c1ccc(C=O)[nH+]n1	208.7
mercapto	O=Cc1ccc(S)nn1	O=Cc1ccc(S)n[nH+]1	212.7
acetoxy	CC(=O)Oc1ccc(C=O)nn1	CC(=O)Oc1ccc(C=O)[nH+]n1	213.2
methoxy	COc1ccc(C=O)nn1	COc1ccc(C=O)[nH+]n1	216.1
ethyl	CCc1ccc(C=O)nn1	CCc1ccc(C=O)[nH+]n1	217.1
cyclopropyl	O=Cc1ccc(C2CC2)nn1	O=Cc1ccc(C2CC2)n[nH+]1	217.6
isopropyl	CC(C)c1ccc(C=O)nn1	CC(C)c1ccc(C=O)[nH+]n1	217.9
aminomethyl	NCc1ccc(C=O)nn1	NCc1ccc(C=O)[nH+]n1	218.4
dimethylamino	CN(C)c1ccc(C=O)nn1	CN(C)c1ccc(C=O)[nH+]n1	225.5